**Reaction energies, calculated (isolated molecules, 298.15 K, ±3 kJ/mol)**

| reaction | ΔH (kJ/mol) | ΔG (kJ/mol) |
| --- | --- | --- |
| CC(=O)OCC(=O)CCCO + NO → CC(=O)OCC(CCCO)=NO + O | -48.9 | -41.1 |
| CC(=O)OCC(=O)CCCO + ClCl → CC(=O)OCC(=O)CCC(O)Cl + Cl | -150.1 | -145.2 |
| C#CCN=C(CC1CCC1)OC + [H][H] → C#CCN=C(CC(C)CC)OC | -147.5 | -117.2 |
| C#CCN=C(CC1CCC1)OC + [H][H] → C#CCNC(CC1CCC1)OC | -54.8 | -21.4 |
| NC(=O)CC(N)CCc1ccccc1 + ClCl → NC(=O)CC(N)C(Cl)Cc1ccccc1 + Cl | -132.9 | -129.1 |
| NC(=O)CC(N)CCc1ccccc1 + O[N+](=O)[O-] → NC(=O)CC(N)CCc1ccccc1[N+](=O)[O-] + O | -112.9 | -107.5 |
| CC1CC1C(=O)O → CC1CC1 + O=C=O | -9.5 | -53.2 |
| CC1CC1C(=O)O + [H][H] → CC(C)CC(=O)O | -141.5 | -108.4 |
| N#CC1CC(Br)C(=O)O1 + N → N#CC1CC(N)C(=O)O1 + Br | -1.0 | 1.3 |
| N#CC1CC(Br)C(=O)O1 + ClCl → N#CC1(Cl)CC(Br)C(=O)O1 + Cl | -104.7 | -102.1 |
| COc1cnc(C)nc1 + ClCl → COc1cnc(CCl)nc1 + Cl | -108.0 | -104.2 |
| COc1cnc(C)nc1 + ClCl → Cc1ncc(OCCl)cn1 + Cl | -123.5 | -120.7 |
| CC(=O)Oc1ncc([N+](=O)[O-])cn1 + O → CC(=O)O + O=[N+]([O-])c1cnc(O)nc1 | -37.2 | -41.3 |
| CC(=O)Oc1ncc([N+](=O)[O-])cn1 + ClCl → O=C(CCl)Oc1ncc([N+](=O)[O-])cn1 + Cl | -91.6 | -87.6 |
| CN(CCl)C(=O)CC#N + C → C#N + CCC(=O)N(C)CCl | 20.6 | 18.8 |
| CN(CCl)C(=O)CC#N + ClCl → N#CCC(=O)N(CCl)CCl + Cl | -119.3 | -115.7 |